Enthalpies of isomers (computed, isolated molecules, 298.15 K)

C8H10ClN3O (±1 kJ/mol):

isomer: relative enthalpy (kJ/mol)
NNc1cc(/C=N/O)ccc1CCl: 0.0
NNc1cc(/C=N\O)ccc1CCl: 9.6

C3H6N2O2 (±0.7 kJ/mol):

CC(=O)O/N=C\N: 0.0
CC(=O)O/N=C/N: 16.5

C9H12ClN (±2 kJ/mol):

Cc1ccc([C@H](Cl)CN)cc1: 0.0
C[C@H](Cl)CCc1ccncc1: 1.6
CC[C@H](Cl)Cc1ccncc1: 6.7
C[C@H](CN)c1ccc(Cl)cc1: 9.6
NCC[C@H](Cl)c1ccccc1: 10.7
NCCCc1ccc(Cl)cc1: 14.4

C12H19F3N2O2S (±4 kJ/mol):

CC(=O)N[C@H]1C[C@H](C(F)(F)F)C[C@@](CN)(C(=O)S)[C@@H]1C: 0.0
N[C@H]1CC[C@](OC(F)(F)F)(C(=O)NC2CCCC2)CS1: 61.4
CC(C)(C)[C@](C)(CC(F)(F)F)c1nnc(SCCO)o1: 174.8
CCNN[C@H]1C[C@]1(CCC(=O)OC1CSC1)C(F)(F)F: 323.9

C8H8ClNS (±0.9 kJ/mol):

S[C@H]1N[C@@H]1c1ccc(Cl)cc1: 0.0
S[C@H]1N[C@H]1c1ccc(Cl)cc1: 11.5

C9H12N6O3S (±1.2 kJ/mol):

N#Cn1nnnc1/C(O)=C/[C@H]1CCC[C@@H]1S(N)(=O)=O: 0.0
N#Cn1nnnc1/C(O)=C/[C@H]1CCC[C@H]1S(N)(=O)=O: 12.5
N#Cn1nnnc1/C(O)=C\[C@H]1CCC[C@@H]1S(N)(=O)=O: 15.9
N#Cn1nnnc1/C(O)=C\[C@H]1CCC[C@H]1S(N)(=O)=O: 30.3